Heats of reaction (calculated, isolated molecules, 298.15 K, from a machine-learned potential, ±0.03 eV):

{"reaction": "COC(=O)C1CCCC(NC(C)=O)O1 + ClCl -> COC(=O)C1OC(NC(C)=O)CCC1Cl + Cl", "reaction_enthalpy_ev": -1.229, "gibbs_energy_of_reaction_ev": -1.203, "log10_k": 20.3}
{"reaction": "COC(=O)C1CCCC(NC(C)=O)O1 + C -> CC(=O)NC1CCCC(C)O1 + COC=O", "reaction_enthalpy_ev": 0.215, "gibbs_energy_of_reaction_ev": 0.076, "log10_k": -1.3}
{"reaction": "COC(=O)C1CCCC(OC(C)=O)O1 + O -> CC(=O)OC1CCCC(C(=O)O)O1 + CO", "reaction_enthalpy_ev": 0.103, "gibbs_energy_of_reaction_ev": 0.101, "log10_k": -1.7}
{"reaction": "COC(=O)C1CCCC(OC(C)=O)O1 + C -> CC + COC(=O)C1CCCC(OC=O)O1", "reaction_enthalpy_ev": 0.438, "gibbs_energy_of_reaction_ev": 0.427, "log10_k": -7.2}